Conformers (calculated, gas phase, atoms numbered as in the SMILES, hydrogens last, ±0.1 kcal/mol)

**O=C(/C=C\[C@H](O)c1cccs1)CCO**

conformer: shape | ΔE (kcal/mol)
- 1: O1-C2-C3-C4 20°; C3-C4-C5-O6 -74°; C4-C5-O6-H18 72°; C4-C5-C7-C8 120°; O1-C2-C12-C13 -5°; hydrogen bond O6-H···O1 2.00 Å; hydrogen bond O14-H···O1 2.18 Å | 0.00
- 2: O1-C2-C3-C4 5°; C3-C4-C5-O6 36°; C4-C5-O6-H18 -57°; C4-C5-C7-C8 -119°; O1-C2-C12-C13 4°; hydrogen bond O6-H···O1 1.79 Å; hydrogen bond O14-H···O1 2.20 Å | 0.61
- 3: O1-C2-C3-C4 -59°; C3-C4-C5-O6 -4°; C4-C5-O6-H18 59°; C4-C5-C7-C8 91°; O1-C2-C12-C13 112°; hydrogen bond O6-H···O1 1.98 Å; hydrogen bond O14-H···O6 1.96 Å | 2.23
- 4: O1-C2-C3-C4 6°; C3-C4-C5-O6 35°; C4-C5-O6-H18 -56°; C4-C5-C7-C8 -114°; O1-C2-C12-C13 -1°; hydrogen bond O6-H···O1 1.78 Å | 2.65
- 5: O1-C2-C3-C4 -10°; C3-C4-C5-O6 -149°; C4-C5-O6-H18 -174°; C4-C5-C7-C8 -102°; O1-C2-C12-C13 0° | 2.83

**C#C[C@H]1CCCCC[C@@H]1C(=O)Nc1cnns1**

- 1: C8-C9-C10-O11 -45°; C9-C10-N12-C13 174°; C10-N12-C13-C14 -174° | 0.00
- 2: C8-C9-C10-O11 -48°; C9-C10-N12-C13 173°; C10-N12-C13-C14 -175° | 0.67
- 3: C8-C9-C10-O11 -18°; C9-C10-N12-C13 174°; C10-N12-C13-C14 6° | 1.46
- 4: C8-C9-C10-O11 -43°; C9-C10-N12-C13 172°; C10-N12-C13-C14 -174° | 1.64

**C[C@H](N)P(C)C**

- 1: C1-C2-N3-H11 59°; C1-C2-P4-C5 -63° | 0.00
- 2: C1-C2-N3-H11 168°; C1-C2-P4-C5 170° | 0.44
- 3: C1-C2-N3-H11 169°; C1-C2-P4-C5 -177° | 0.86
- 4: C1-C2-N3-H11 -60°; C1-C2-P4-C5 45° | 1.22
- 5: C1-C2-N3-H11 63°; C1-C2-P4-C5 -37° | 2.69

**O=C=C(Cc1ccc(C(F)(F)F)cc1)B(O)O**

- 1: C2-C3-C4-C5 126°; C3-C4-C5-C6 -53°; C7-C8-C9-F10 -171°; C2-C3-B15-O16 6°; C3-B15-O16-H24 -178° | 0.00
- 2: C2-C3-C4-C5 -1°; C3-C4-C5-C6 93°; C7-C8-C9-F10 32°; C2-C3-B15-O16 -179°; C3-B15-O16-H24 -180° | 1.20

**CC(=O)N[C@H]1OCC[C@]2(S(C)(=O)=O)CNCO[C@@H]12**

- 1: C1-C2-N4-C5 -171°; C2-N4-C5-O6 100°; C8-C9-S10-C11 163°; N4 on C5 axial; S10 on C9 axial; C14 on C9 equatorial; O17 on C18 equatorial; C8 on C9 equatorial; S10 on C9 axial; C5 on C18 equatorial; hydrogen bond N4-H···O13 1.93 Å | 0.00
- 2: C1-C2-N4-C5 -176°; C2-N4-C5-O6 102°; C8-C9-S10-C11 163°; N4 on C5 axial; S10 on C9 axial; C14 on C9 equatorial; O17 on C18 equatorial; C8 on C9 equatorial; S10 on C9 axial; C5 on C18 equatorial; hydrogen bond N4-H···O13 1.93 Å | 0.09
- 3: C1-C2-N4-C5 -174°; C2-N4-C5-O6 118°; C8-C9-S10-C11 168°; hydrogen bond N4-H···O12 2.02 Å | 4.85
- 4: C1-C2-N4-C5 -176°; C2-N4-C5-O6 101°; C8-C9-S10-C11 172°; hydrogen bond N4-H···O12 1.90 Å | 5.01
- 5: C1-C2-N4-C5 175°; C2-N4-C5-O6 114°; C8-C9-S10-C11 -85°; N4 on C5 axial; S10 on C9 axial; C14 on C9 equatorial; O17 on C18 equatorial; C8 on C9 equatorial; S10 on C9 axial; C5 on C18 equatorial; hydrogen bond N4-H···O12 2.11 Å | 7.84

**CC(=O)N[C@H]1OCC[C@@]2(S(C)(=O)=O)CNCO[C@@H]12**

- 1: C1-C2-N4-C5 -170°; C2-N4-C5-O6 84°; C8-C9-S10-C11 53° | 0.00
- 2: C1-C2-N4-C5 11°; C2-N4-C5-O6 69°; C8-C9-S10-C11 -43° | 0.65
- 3: C1-C2-N4-C5 15°; C2-N4-C5-O6 68°; C8-C9-S10-C11 70° | 2.63
- 4: C1-C2-N4-C5 169°; C2-N4-C5-O6 169°; C8-C9-S10-C11 -48° | 2.87
- 5: C1-C2-N4-C5 16°; C2-N4-C5-O6 67°; C8-C9-S10-C11 -176° | 3.67